Distorted molecules, calculated forces (eV/Å, ±0.009) and positions (Å). Atoms in the order of the SMILES, hydrogens last

## Cc1ccc([C@H]2CC[C@H]2CCl)cc1

Energy above the relaxed shape: 0.40 eV

C1: force (1.82, 0.30, 1.56); at (-3.72, 2.24, 0.44)
C2: force (0.17, 0.71, 2.02); at (-2.52, 1.31, 0.36)
C3: force (-1.57, 0.81, -1.30); at (-1.62, 1.16, 1.47)
C4: force (0.52, -0.61, 0.73); at (-0.55, 0.33, 1.38)
C5: force (0.43, -0.52, -0.70); at (-0.32, -0.43, 0.24)
C6: force (-0.21, 0.89, -1.50); at (0.86, -1.37, 0.20)
C7: force (0.50, 0.96, 0.21); at (1.31, -2.02, -1.15)
C8: force (-0.38, 0.04, -0.90); at (2.78, -1.88, -0.62)
C9: force (-1.66, 0.96, -1.28); at (2.32, -0.81, 0.35)
C10: force (0.84, 0.14, 1.22); at (2.37, 0.61, -0.20)
Cl11: force (-0.52, -0.04, -0.12); at (4.13, 1.12, -0.24)
C12: force (0.84, -1.16, -0.32); at (-1.20, -0.30, -0.84)
C13: force (-0.59, -0.49, -2.72); at (-2.29, 0.56, -0.73)
H14: force (-0.36, 0.49, -1.17); at (-3.98, 2.61, -0.51)
H15: force (-0.92, -0.49, 0.34); at (-4.55, 1.72, 0.86)
H16: force (-0.21, -0.54, -0.60); at (-3.49, 3.09, 1.13)
H17: force (0.04, 0.19, 0.41); at (-1.82, 1.73, 2.35)
H18: force (-0.02, 0.15, -0.16); at (0.10, 0.18, 2.24)
H19: force (-0.20, -0.96, 1.07); at (0.73, -2.15, 0.90)
H20: force (-0.21, -0.42, -0.08); at (0.95, -3.01, -1.37)
H21: force (0.21, -0.42, 0.47); at (1.11, -1.35, -2.00)
H22: force (0.01, -0.26, 0.18); at (3.14, -2.77, -0.13)
H23: force (0.32, -0.02, -0.30); at (3.52, -1.54, -1.33)
H24: force (0.82, 0.09, 1.67); at (2.70, -0.85, 1.32)
H25: force (-0.09, -0.14, -0.37); at (1.99, 0.74, -1.20)
H26: force (0.29, -0.58, -0.40); at (1.88, 1.35, 0.47)
H27: force (-0.31, 0.86, 1.01); at (-1.03, -0.93, -1.76)
H28: force (0.47, 0.05, 1.03); at (-2.95, 0.63, -1.64)

Bond to hydrogen, length, relaxed length, force on H away from its neighbour:
C1–H14 1.05 1.08 1.32
C1–H15 1.07 1.09 1.09
C1–H16 1.12 1.09 -0.82
C3–H17 1.07 1.08 0.43
C4–H18 1.09 1.09 -0.16
C6–H19 1.06 1.10 1.44
C7–H20 1.08 1.09 0.47
C7–H21 1.10 1.09 -0.66
C8–H22 1.08 1.09 0.30
C8–H23 1.08 1.09 0.41
C9–H24 1.04 1.09 1.85
C10–H25 1.08 1.08 0.36
C10–H26 1.11 1.09 -0.75
C12–H27 1.13 1.09 -1.35
C13–H28 1.13 1.08 -1.10

## CC(=O)CC#CCCN

Energy above the relaxed shape: 1.39 eV

C1: force (0.04, -0.31, 0.74); at (2.40, 0.27, -2.72)
C2: force (1.77, -3.36, 6.11); at (1.48, 0.17, -1.53)
O3: force (-2.24, 4.13, -7.47); at (1.85, -0.51, -0.31)
C4: force (0.43, -0.45, 0.57); at (0.12, 0.84, -1.72)
C5: force (-0.07, 0.02, 0.05); at (-0.75, 0.68, -0.56)
C6: force (-0.01, 0.01, -0.03); at (-1.39, 0.51, 0.44)
C7: force (0.02, 0.01, 0.03); at (-2.05, 0.20, 1.71)
C8: force (0.02, -0.01, -0.02); at (-1.45, -1.09, 2.31)
N9: force (-0.02, 0.01, 0.00); at (-0.01, -1.08, 2.51)
H10: force (-0.04, 0.02, 0.07); at (2.54, 1.31, -3.01)
H11: force (-0.05, -0.04, 0.03); at (1.96, -0.24, -3.57)
H12: force (0.02, 0.00, -0.04); at (3.36, -0.18, -2.48)
H13: force (0.07, 0.02, 0.01); at (0.30, 1.90, -1.93)
H14: force (0.05, -0.05, -0.01); at (-0.34, 0.44, -2.62)
H15: force (0.00, -0.01, -0.02); at (-1.91, 1.03, 2.41)
H16: force (-0.02, 0.00, -0.01); at (-3.12, 0.07, 1.57)
H17: force (-0.02, 0.00, 0.01); at (-1.93, -1.28, 3.27)
H18: force (0.00, 0.00, 0.00); at (-1.69, -1.92, 1.66)
H19: force (0.04, -0.01, -0.03); at (0.46, -0.90, 1.63)
H20: force (0.00, 0.00, 0.01); at (0.26, -0.34, 3.14)

Bond to hydrogen, length, relaxed length, force on H away from its neighbour:
C1–H10 1.09 1.09 0.00
C1–H11 1.08 1.08 0.02
C1–H12 1.09 1.09 0.01
C4–H13 1.10 1.10 0.03
C4–H14 1.09 1.09 0.01
C7–H15 1.09 1.09 -0.02
C7–H16 1.09 1.09 0.02
C8–H17 1.09 1.09 0.02
C8–H18 1.08 1.08 0.00
N9–H19 1.01 1.01 0.04
N9–H20 1.01 1.01 0.01

## C=C(/C=C\F)CCO

Energy above the relaxed shape: 5.71 eV

C1: force (6.73, 1.69, -0.97); at (-1.82, -0.97, 0.52)
C2: force (-4.44, -0.67, 0.00); at (-0.48, -0.67, 0.06)
C3: force (3.55, -0.24, -5.75); at (-0.26, -0.78, -1.34)
C4: force (-10.15, 3.37, 29.61); at (1.02, -0.63, -2.23)
F5: force (2.22, 0.59, 0.56); at (2.09, -0.38, -1.54)
C6: force (5.38, 0.40, 1.47); at (0.52, -0.20, 0.96)
C7: force (-6.91, -1.69, -0.19); at (0.89, 1.31, 0.93)
O8: force (3.41, -0.25, 0.66); at (-0.40, 2.07, 1.30)
H9: force (-3.07, -1.21, -2.97); at (-2.47, -1.17, -0.20)
H10: force (-0.63, 0.36, 2.65); at (-2.14, -0.63, 1.42)
H11: force (0.56, 0.20, 0.69); at (-1.12, -1.04, -2.00)
H12: force (3.53, -4.30, -25.24); at (1.16, -0.76, -3.00)
H13: force (-0.52, -0.99, 0.78); at (0.28, -0.29, 1.99)
H14: force (-2.24, 1.16, 0.69); at (1.55, -0.79, 0.75)
H15: force (0.93, 1.33, -3.99); at (1.10, 1.53, -0.02)
H16: force (3.01, 0.93, 3.11); at (1.58, 1.68, 1.52)
H17: force (-1.35, -0.67, -1.12); at (-1.05, 1.69, 0.75)

Bond to hydrogen, length, relaxed length, force on H away from its neighbour:
C1–H9 0.99 1.08 4.42
C1–H10 1.01 1.08 2.67
C3–H11 1.11 1.09 -0.89
C4–H12 0.79 1.07 25.82
C6–H13 1.06 1.09 0.96
C6–H14 1.21 1.09 -2.60
C7–H15 1.00 1.09 4.29
C7–H16 0.98 1.09 4.34
O8–H17 0.93 0.96 1.87